Relaxed molecules: calculated positions (Å); atoms in the order of the SMILES, hydrogens last

# O[C@@H]1C=CC2=CC=C[C@H]21

17
O[C@@H]1C=CC2=CC=C[C@H]21
O -2.10 -1.35 -0.99
C -1.10 -0.94 -0.08
C -1.61 -0.14 1.10
C -0.75 0.83 1.46
C 0.38 0.81 0.54
C 1.72 0.95 0.58
C 2.28 0.22 -0.57
C 1.29 -0.38 -1.27
C -0.02 0.01 -0.67
H -2.58 -0.57 -1.27
H -0.63 -1.86 0.26
H -2.53 -0.39 1.60
H -0.85 1.48 2.31
H 2.31 1.41 1.36
H 3.33 0.18 -0.81
H 1.41 -0.94 -2.18
H -0.55 0.67 -1.37

# N#C[C@@H]1NC(=O)[C@@H]1C1CC1

18
N#C[C@@H]1NC(=O)[C@@H]1C1CC1
N -2.19 -0.87 2.11
C -1.92 -0.16 1.24
C -1.60 0.76 0.14
N -1.72 0.18 -1.19
C -0.41 0.37 -1.54
O 0.20 0.14 -2.55
C -0.08 0.96 -0.16
C 0.90 0.20 0.68
C 2.16 -0.33 0.05
C 1.08 -1.28 0.49
H -2.16 1.68 0.28
H -2.52 -0.14 -1.71
H 0.18 2.02 -0.22
H 0.99 0.56 1.70
H 2.28 -0.18 -1.02
H 3.07 -0.28 0.63
H 0.50 -1.76 -0.29
H 1.24 -1.87 1.37